Relaxed molecules, calculated positions (Å). Atoms in the order of the SMILES, hydrogens last

FC(F)(F)[C@@H]1[C@H]2CCC[C@H]21:

Bonds of each atom but hydrogen, with their lengths:
F1: C2 1.34
C2: F1 1.34, F3 1.33, F4 1.34, C5 1.49
F3: C2 1.33
F4: C2 1.34
C5: C2 1.49, C6 1.50, C10 1.51, H11 1.08
C6: C5 1.50, C7 1.51, C10 1.51, H12 1.08
C7: C6 1.51, C8 1.53, H13 1.10, H14 1.09
C8: C7 1.53, C9 1.54, H15 1.09, H16 1.10
C9: C8 1.54, C10 1.51, H17 1.09, H18 1.09
C10: C5 1.51, C6 1.51, C9 1.51, H19 1.08

Angles: F1–C2–F3 107°, F1–C2–F4 107°, F1–C2–C5 112°, F3–C2–F4 107°, F3–C2–C5 112°, F4–C2–C5 112°, C2–C5–C6 118°, C2–C5–C10 118°, C6–C5–C10 60°, C5–C6–C7 116°, C5–C6–C10 60°, C7–C6–C10 108°, C6–C7–C8 105°, C7–C8–C9 105°, C8–C9–C10 105°, C5–C10–C6 60°, C5–C10–C9 116°, C6–C10–C9 108°

F1: at (-1.62, -2.79, 0.71)
C2: at (-0.36, -2.40, 0.45)
F3: at (0.14, -3.27, -0.43)
F4: at (0.33, -2.55, 1.59)
C5: at (-0.31, -1.00, -0.06)
C6: at (0.95, -0.21, 0.14)
C7: at (1.19, 0.91, -0.85)
C8: at (-0.15, 1.65, -0.93)
C9: at (-0.80, 1.46, 0.45)
C10: at (-0.28, 0.13, 0.94)
H11: at (-0.88, -0.88, -0.97)
H12: at (1.79, -0.71, 0.60)
H13: at (1.97, 1.57, -0.45)
H14: at (1.52, 0.56, -1.83)
H15: at (-0.78, 1.21, -1.70)
H16: at (-0.03, 2.71, -1.18)
H17: at (-0.47, 2.24, 1.14)
H18: at (-1.89, 1.50, 0.40)
H19: at (-0.33, -0.13, 1.99)

[N-]=[N+]=NCCCBr:

Bonds of each atom but hydrogen, with their lengths:
N1: N2 1.14
N2: N1 1.14, N3 1.23
N3: N2 1.23, C4 1.48
C4: N3 1.48, C5 1.51, H8 1.09, H9 1.09
C5: C4 1.51, C6 1.52, H10 1.10, H11 1.08
C6: C5 1.52, Br7 1.95, H12 1.09, H13 1.08
Br7: C6 1.95

Angles: N1–N2–N3 174°, N2–N3–C4 114°, N3–C4–C5 108°, C4–C5–C6 114°, C5–C6–Br7 112°

N1: at (-0.96, -0.33, -3.52)
N2: at (-0.79, 0.00, -2.44)
N3: at (-0.72, 0.39, -1.28)
C4: at (0.61, 0.20, -0.66)
C5: at (0.49, 0.54, 0.81)
C6: at (-0.50, -0.33, 1.56)
Br7: at (0.07, -2.19, 1.60)
H8: at (1.33, 0.86, -1.14)
H9: at (0.94, -0.83, -0.78)
H10: at (0.15, 1.58, 0.91)
H11: at (1.47, 0.47, 1.27)
H12: at (-1.48, -0.33, 1.08)
H13: at (-0.60, -0.03, 2.59)

ClCCSSC[C@H]1CO1:

Bonds of each atom but hydrogen, with their lengths:
Cl1: C2 1.78
C2: Cl1 1.78, C3 1.51, H10 1.09, H11 1.08
C3: C2 1.51, S4 1.82, H12 1.09, H13 1.09
S4: C3 1.82, S5 2.03
S5: S4 2.03, C6 1.81
C6: S5 1.81, C7 1.50, H14 1.09, H15 1.10
C7: C6 1.50, C8 1.47, O9 1.44, H16 1.08
C8: C7 1.47, O9 1.43, H17 1.08, H18 1.09
O9: C7 1.44, C8 1.43

Angles: Cl1–C2–C3 112°, C2–C3–S4 116°, C3–S4–S5 103°, S4–S5–C6 104°, S5–C6–C7 112°, C6–C7–C8 121°, C6–C7–O9 115°, C8–C7–O9 59°, C7–C8–O9 60°, C7–O9–C8 61°

Cl1: at (-2.48, -0.08, -0.46)
C2: at (-1.57, 1.07, -1.47)
C3: at (-1.00, 2.21, -0.66)
S4: at (0.21, 1.74, 0.61)
S5: at (1.68, 0.86, -0.47)
C6: at (1.30, -0.91, -0.36)
C7: at (1.47, -1.44, 1.03)
C8: at (0.31, -1.61, 1.91)
O9: at (0.90, -2.74, 1.26)
H10: at (-0.78, 0.51, -1.96)
H11: at (-2.26, 1.44, -2.22)
H12: at (-0.53, 2.92, -1.34)
H13: at (-1.79, 2.73, -0.11)
H14: at (0.29, -1.12, -0.72)
H15: at (2.02, -1.38, -1.04)
H16: at (2.44, -1.29, 1.48)
H17: at (0.45, -1.58, 2.98)
H18: at (-0.67, -1.32, 1.54)

CC(C)[C@H]1C(=O)OC[C@H]1CCO:

Bonds of each atom but hydrogen, with their lengths:
C1: C2 1.52, H13 1.09, H14 1.08, H15 1.10
C2: C1 1.52, C3 1.53, C4 1.53, H16 1.09
C3: C2 1.53, H17 1.08, H18 1.09, H19 1.08
C4: C2 1.53, C5 1.53, C9 1.53, H20 1.10
C5: C4 1.53, O6 1.20, O7 1.35
O6: C5 1.20
O7: C5 1.35, C8 1.44
C8: O7 1.44, C9 1.52, H21 1.10, H22 1.08
C9: C4 1.53, C8 1.52, C10 1.53, H23 1.10
C10: C9 1.53, C11 1.51, H24 1.09, H25 1.09
C11: C10 1.51, O12 1.42, H26 1.10, H27 1.10
O12: C11 1.42, H28 0.96

Angles: C1–C2–C3 110°, C1–C2–C4 111°, C3–C2–C4 110°, C2–C4–C5 116°, C2–C4–C9 119°, C5–C4–C9 101°, C4–C5–O6 130°, C4–C5–O7 109°, O6–C5–O7 122°, C5–O7–C8 110°, O7–C8–C9 105°, C4–C9–C8 100°, C4–C9–C10 113°, C8–C9–C10 111°, C9–C10–C11 112°, C10–C11–O12 108°

C1: at (0.30, -1.84, -2.50)
C2: at (0.01, -1.32, -1.10)
C3: at (0.73, -2.18, -0.06)
C4: at (0.43, 0.14, -0.95)
C5: at (-0.35, 1.14, -1.80)
O6: at (-0.95, 0.97, -2.82)
O7: at (-0.27, 2.36, -1.22)
C8: at (0.46, 2.26, 0.02)
C9: at (0.34, 0.80, 0.43)
C10: at (-0.99, 0.54, 1.14)
C11: at (-0.98, 1.04, 2.57)
O12: at (-0.01, 0.29, 3.28)
H13: at (-0.02, -2.88, -2.59)
H14: at (-0.20, -1.25, -3.26)
H15: at (1.38, -1.81, -2.69)
H16: at (-1.07, -1.38, -0.93)
H17: at (0.45, -3.22, -0.18)
H18: at (1.81, -2.11, -0.21)
H19: at (0.52, -1.88, 0.96)
H20: at (1.47, 0.22, -1.29)
H21: at (1.50, 2.55, -0.17)
H22: at (0.02, 2.97, 0.71)
H23: at (1.17, 0.50, 1.08)
H24: at (-1.80, 1.02, 0.59)
H25: at (-1.20, -0.53, 1.17)
H26: at (-1.98, 0.90, 3.01)
H27: at (-0.75, 2.11, 2.61)
H28: at (-0.02, 0.57, 4.20)

CN(COC(F)(F)F)C(=O)Cc1ccc(F)cc1:

Bonds of each atom but hydrogen, with their lengths:
C1: N2 1.45, H19 1.10, H20 1.09, H21 1.09
N2: C1 1.45, C3 1.41, C9 1.38
C3: N2 1.41, O4 1.46, H22 1.09, H23 1.08
O4: C3 1.46, C5 1.33
C5: O4 1.33, F6 1.32, F7 1.33, F8 1.34
F6: C5 1.32
F7: C5 1.33
F8: C5 1.34
C9: N2 1.38, O10 1.21, C11 1.52
O10: C9 1.21
C11: C9 1.52, C12 1.51, H24 1.09, H25 1.08
C12: C11 1.51, C13 1.40, C18 1.39
C13: C12 1.40, C14 1.39, H26 1.09
C14: C13 1.39, C15 1.39, H27 1.08
C15: C14 1.39, F16 1.34, C17 1.38
F16: C15 1.34
C17: C15 1.38, C18 1.39, H28 1.08
C18: C12 1.39, C17 1.39, H29 1.08

Angles: C1–N2–C3 118°, C1–N2–C9 119°, C3–N2–C9 122°, N2–C3–O4 109°, C3–O4–C5 115°, O4–C5–F6 109°, O4–C5–F7 113°, O4–C5–F8 113°, F6–C5–F7 108°, F6–C5–F8 108°, F7–C5–F8 106°, N2–C9–O10 122°, N2–C9–C11 118°, O10–C9–C11 121°, C9–C11–C12 113°, C11–C12–C13 120°, C11–C12–C18 121°, C13–C12–C18 119°, C12–C13–C14 121°, C13–C14–C15 119°, C14–C15–F16 119°, C14–C15–C17 122°, F16–C15–C17 119°, C15–C17–C18 118°, C12–C18–C17 121°

C1: at (-1.33, 1.81, -2.35)
N2: at (-0.67, 1.22, -1.20)
C3: at (0.64, 0.72, -1.38)
O4: at (1.58, 1.83, -1.29)
C5: at (2.86, 1.47, -1.24)
F6: at (3.61, 2.56, -1.20)
F7: at (3.23, 0.75, -2.30)
F8: at (3.15, 0.73, -0.16)
C9: at (-1.20, 1.44, 0.05)
O10: at (-2.27, 1.99, 0.20)
C11: at (-0.41, 0.93, 1.25)
C12: at (-0.47, -0.57, 1.39)
C13: at (-1.68, -1.25, 1.20)
C14: at (-1.75, -2.63, 1.35)
C15: at (-0.60, -3.32, 1.70)
F16: at (-0.67, -4.65, 1.85)
C17: at (0.61, -2.68, 1.89)
C18: at (0.66, -1.30, 1.73)
H19: at (-0.86, 2.76, -2.63)
H20: at (-2.37, 2.00, -2.10)
H21: at (-1.28, 1.12, -3.19)
H22: at (0.73, 0.30, -2.38)
H23: at (0.89, -0.02, -0.63)
H24: at (0.63, 1.26, 1.19)
H25: at (-0.86, 1.41, 2.11)
H26: at (-2.57, -0.69, 0.93)
H27: at (-2.68, -3.17, 1.21)
H28: at (1.48, -3.26, 2.16)
H29: at (1.60, -0.78, 1.88)

COC(=O)CC(=O)/C=C(\O)c1ccc(C)cc1:

Bonds of each atom but hydrogen, with their lengths:
C1: O2 1.44, H18 1.08, H19 1.08, H20 1.08
O2: C1 1.44, C3 1.33
C3: O2 1.33, O4 1.21, C5 1.50
O4: C3 1.21
C5: C3 1.50, C6 1.53, H21 1.08, H22 1.09
C6: C5 1.53, O7 1.24, C8 1.44
O7: C6 1.24
C8: C6 1.44, C9 1.37, H23 1.07
C9: C8 1.37, O10 1.32, C11 1.48
O10: C9 1.32, H24 0.99
C11: C9 1.48, C12 1.39, C17 1.39
C12: C11 1.39, C13 1.39, H25 1.08
C13: C12 1.39, C14 1.39, H26 1.09
C14: C13 1.39, C15 1.50, C16 1.40
C15: C14 1.50, H27 1.08, H28 1.09, H29 1.09
C16: C14 1.40, C17 1.39, H30 1.08
C17: C11 1.39, C16 1.39, H31 1.08

Angles: C1–O2–C3 114°, O2–C3–O4 124°, O2–C3–C5 111°, O4–C3–C5 125°, C3–C5–C6 111°, C5–C6–O7 119°, C5–C6–C8 118°, O7–C6–C8 123°, C6–C8–C9 120°, C8–C9–O10 122°, C8–C9–C11 124°, O10–C9–C11 114°, C9–C11–C12 120°, C9–C11–C17 121°, C12–C11–C17 119°, C11–C12–C13 120°, C12–C13–C14 121°, C13–C14–C15 121°, C13–C14–C16 118°, C15–C14–C16 121°, C14–C16–C17 121°, C11–C17–C16 121°

C1: at (-0.24, -5.04, -0.34)
O2: at (1.03, -4.36, -0.37)
C3: at (1.11, -3.38, -1.27)
O4: at (0.22, -3.09, -2.03)
C5: at (2.43, -2.67, -1.19)
C6: at (2.37, -1.51, -0.20)
O7: at (3.27, -1.39, 0.64)
C8: at (1.28, -0.58, -0.32)
C9: at (1.18, 0.47, 0.55)
O10: at (2.08, 0.68, 1.49)
C11: at (0.09, 1.47, 0.52)
C12: at (0.20, 2.63, 1.28)
C13: at (-0.81, 3.58, 1.26)
C14: at (-1.95, 3.40, 0.48)
C15: at (-3.03, 4.44, 0.44)
C16: at (-2.06, 2.23, -0.28)
C17: at (-1.05, 1.28, -0.26)
H18: at (-1.03, -4.34, -0.10)
H19: at (-0.14, -5.79, 0.43)
H20: at (-0.44, -5.49, -1.30)
H21: at (2.66, -2.27, -2.17)
H22: at (3.22, -3.34, -0.86)
H23: at (0.55, -0.73, -1.09)
H24: at (2.75, -0.04, 1.39)
H25: at (1.08, 2.78, 1.89)
H26: at (-0.71, 4.48, 1.86)
H27: at (-2.95, 5.13, 1.27)
H28: at (-2.97, 5.02, -0.48)
H29: at (-4.02, 3.98, 0.47)
H30: at (-2.94, 2.07, -0.88)
H31: at (-1.17, 0.38, -0.85)